Bond dissociation enthalpy by substituent, computed (gas phase, 298.15 K, ±0.5 kcal/mol):

| substituent | molecule | product | bond dissociation enthalpy (kcal/mol) |
| --- | --- | --- | --- |
| methylsulfonyl | CS(=O)(=O)c1cocc1Cl | CS(=O)(=O)c1co[c]c1Cl + [H] | 122.2 |
| acetamido | CC(=O)Nc1cocc1Cl | CC(=O)Nc1co[c]c1Cl + [H] | 121.4 |
| phenyl | Clc1cocc1-c1ccccc1 | Clc1[c]occ1-c1ccccc1 + [H] | 121.4 |
| methoxycarbonyl | COC(=O)c1cocc1Cl | COC(=O)c1co[c]c1Cl + [H] | 122.0 |
| formyl | O=Cc1cocc1Cl | O=Cc1co[c]c1Cl + [H] | 122.1 |
| bromo | Clc1cocc1Br | Clc1[c]occ1Br + [H] | 121.6 |
| carbamoyl | NC(=O)c1cocc1Cl | NC(=O)c1co[c]c1Cl + [H] | 121.8 |
| trifluoromethyl | FC(F)(F)c1cocc1Cl | FC(F)(F)c1co[c]c1Cl + [H] | 122.4 |
| hydroxy | Oc1cocc1Cl | Oc1co[c]c1Cl + [H] | 121.1 |
| cyano | N#Cc1cocc1Cl | N#Cc1co[c]c1Cl + [H] | 122.5 |
| carboxy | O=C(O)c1cocc1Cl | O=C(O)c1co[c]c1Cl + [H] | 122.3 |
| tert-butyl | CC(C)(C)c1cocc1Cl | CC(C)(C)c1co[c]c1Cl + [H] | 121.1 |
| aminomethyl | NCc1cocc1Cl | NCc1co[c]c1Cl + [H] | 121.3 |
| vinyl | C=Cc1cocc1Cl | C=Cc1co[c]c1Cl + [H] | 121.5 |
| fluoro | Fc1cocc1Cl | Fc1co[c]c1Cl + [H] | 121.4 |
| benzyl | Clc1cocc1Cc1ccccc1 | Clc1[c]occ1Cc1ccccc1 + [H] | 121.3 |
| hydroxymethyl | OCc1cocc1Cl | OCc1co[c]c1Cl + [H] | 121.5 |
| acetoxy | CC(=O)Oc1cocc1Cl | CC(=O)Oc1co[c]c1Cl + [H] | 121.4 |
| nitro | O=[N+]([O-])c1cocc1Cl | O=[N+]([O-])c1co[c]c1Cl + [H] | 122.5 |
| isopropyl | CC(C)c1cocc1Cl | CC(C)c1co[c]c1Cl + [H] | 121.1 |
| ethyl | CCc1cocc1Cl | CCc1co[c]c1Cl + [H] | 121.2 |
| acetyl | CC(=O)c1cocc1Cl | CC(=O)c1co[c]c1Cl + [H] | 121.8 |
| chloro | Clc1cocc1Cl | Clc1[c]occ1Cl + [H] | 121.6 |
| methyl | Cc1cocc1Cl | Cc1co[c]c1Cl + [H] | 121.3 |
| cyclopropyl | Clc1cocc1C1CC1 | Clc1[c]occ1C1CC1 + [H] | 121.1 |
| methylthio | CSc1cocc1Cl | CSc1co[c]c1Cl + [H] | 120.9 |
| ethynyl | C#Cc1cocc1Cl | C#Cc1co[c]c1Cl + [H] | 121.8 |
| H | Clc1ccoc1 | Clc1[c]occ1 + [H] | 121.7 |
| mercapto | Sc1cocc1Cl | Sc1co[c]c1Cl + [H] | 121.2 |
| methoxy | COc1cocc1Cl | COc1co[c]c1Cl + [H] | 121.1 |
| dimethylamino | CN(C)c1cocc1Cl | CN(C)c1co[c]c1Cl + [H] | 120.8 |
| amino | Nc1cocc1Cl | Nc1co[c]c1Cl + [H] | 121.1 |

| substituent | molecule | product | bond dissociation enthalpy (kcal/mol) |
| --- | --- | --- | --- |
| methylsulfonyl | CS(=O)(=O)C(O)C(=O)OCc1ccccc1 | CS(=O)(=O)C(O)C([O])=O + [CH2]c1ccccc1 | 82.2 |
| acetamido | CC(=O)NC(O)C(=O)OCc1ccccc1 | CC(=O)NC(O)C([O])=O + [CH2]c1ccccc1 | 78.4 |
| H | O=C(CO)OCc1ccccc1 | [O]C(=O)CO + [CH2]c1ccccc1 | 79.8 |
| methylthio | CSC(O)C(=O)OCc1ccccc1 | CSC(O)C([O])=O + [CH2]c1ccccc1 | 73.4 |
| methyl | CC(O)C(=O)OCc1ccccc1 | CC(O)C([O])=O + [CH2]c1ccccc1 | 79.1 |
| trifluoromethyl | O=C(OCc1ccccc1)C(O)C(F)(F)F | [O]C(=O)C(O)C(F)(F)F + [CH2]c1ccccc1 | 81.4 |
| hydroxymethyl | O=C(OCc1ccccc1)C(O)CO | [O]C(=O)C(O)CO + [CH2]c1ccccc1 | 80.3 |
| carboxy | O=C(O)C(O)C(=O)OCc1ccccc1 | [O]C(=O)C(O)C(=O)O + [CH2]c1ccccc1 | 80.0 |
| acetyl | CC(=O)C(O)C(=O)OCc1ccccc1 | CC(=O)C(O)C([O])=O + [CH2]c1ccccc1 | 78.7 |
| isopropyl | CC(C)C(O)C(=O)OCc1ccccc1 | CC(C)C(O)C([O])=O + [CH2]c1ccccc1 | 80.0 |
| cyano | N#CC(O)C(=O)OCc1ccccc1 | N#CC(O)C([O])=O + [CH2]c1ccccc1 | 82.8 |
| ethyl | CCC(O)C(=O)OCc1ccccc1 | CCC(O)C([O])=O + [CH2]c1ccccc1 | 79.9 |
| nitro | O=C(OCc1ccccc1)C(O)[N+](=O)[O-] | [O]C(=O)C(O)[N+](=O)[O-] + [CH2]c1ccccc1 | 82.4 |
| aminomethyl | NCC(O)C(=O)OCc1ccccc1 | NCC(O)C([O])=O + [CH2]c1ccccc1 | 77.3 |
| vinyl | C=CC(O)C(=O)OCc1ccccc1 | C=CC(O)C([O])=O + [CH2]c1ccccc1 | 80.0 |
| acetoxy | CC(=O)OC(O)C(=O)OCc1ccccc1 | CC(=O)OC(O)C([O])=O + [CH2]c1ccccc1 | 78.3 |
| methoxycarbonyl | COC(=O)C(O)C(=O)OCc1ccccc1 | COC(=O)C(O)C([O])=O + [CH2]c1ccccc1 | 78.9 |
| formyl | O=CC(O)C(=O)OCc1ccccc1 | [O]C(=O)C(O)C=O + [CH2]c1ccccc1 | 78.9 |
| carbamoyl | NC(=O)C(O)C(=O)OCc1ccccc1 | NC(=O)C(O)C([O])=O + [CH2]c1ccccc1 | 79.1 |

| substituent | molecule | product | bond dissociation enthalpy (kcal/mol) |
| --- | --- | --- | --- |
| 4-methoxyphenyl | COc1ccc(CCCBr)cc1 | COc1ccc(C[CH]CBr)cc1 + [H] | 96.3 |
| methylsulfonyl | CS(=O)(=O)CCCBr | CS(=O)(=O)C[CH]CBr + [H] | 95.9 |
| H | CCCBr | C[CH]CBr + [H] | 95.6 |
| nitro | O=[N+]([O-])CCCBr | O=[N+]([O-])C[CH]CBr + [H] | 97.9 |
| phenyl | BrCCCc1ccccc1 | BrC[CH]Cc1ccccc1 + [H] | 96.4 |
| ethynyl | C#CCCCBr | C#CC[CH]CBr + [H] | 97.4 |
| dimethylphosphino | CP(C)CCCBr | CP(C)C[CH]CBr + [H] | 94.6 |
| 2-hydroxyethyl | OCCCCCBr | OCCC[CH]CBr + [H] | 95.9 |
| tert-butyl | CC(C)(C)CCCBr | CC(C)(C)C[CH]CBr + [H] | 95.3 |
| hydroxymethyl | OCCCCBr | OCC[CH]CBr + [H] | 95.3 |
| 4-pyridyl | BrCCCc1ccncc1 | BrC[CH]Cc1ccncc1 + [H] | 96.7 |
| methylsulfinyl | CS(=O)CCCBr | CS(=O)C[CH]CBr + [H] | 95.4 |
| acetyl | CC(=O)CCCBr | CC(=O)C[CH]CBr + [H] | 97.9 |
| azido | [N-]=[N+]=NCCCBr | [N-]=[N+]=NC[CH]CBr + [H] | 97.9 |
| aminomethyl | NCCCCBr | NCC[CH]CBr + [H] | 96.0 |
| 4-(trifluoromethyl)phenyl | FC(F)(F)c1ccc(CCCBr)cc1 | FC(F)(F)c1ccc(C[CH]CBr)cc1 + [H] | 96.6 |
| acetamido | CC(=O)NCCCBr | CC(=O)NC[CH]CBr + [H] | 97.0 |
| methylthio | CSCCCBr | CSC[CH]CBr + [H] | 95.9 |
| benzyl | BrCCCCc1ccccc1 | BrC[CH]CCc1ccccc1 + [H] | 96.4 |
| silyl | [SiH3]CCCBr | [SiH3]C[CH]CBr + [H] | 93.9 |
| carbamoyl | NC(=O)CCCBr | NC(=O)C[CH]CBr + [H] | 97.8 |
| cyclobutyl | BrCCCC1CCC1 | BrC[CH]CC1CCC1 + [H] | 95.8 |
| isopropenyl | C=C(C)CCCBr | C=C(C)C[CH]CBr + [H] | 96.0 |
| vinyl | C=CCCCBr | C=CC[CH]CBr + [H] | 96.5 |
| carboxy | O=C(O)CCCBr | O=C(O)C[CH]CBr + [H] | 97.5 |
| methoxycarbonyl | COC(=O)CCCBr | COC(=O)C[CH]CBr + [H] | 97.5 |
| formyl | O=CCCCBr | O=CC[CH]CBr + [H] | 97.3 |
| cyclopropyl | BrCCCC1CC1 | BrC[CH]CC1CC1 + [H] | 95.9 |
| allyl | C=CCCCCBr | C=CCC[CH]CBr + [H] | 96.1 |
| trimethylsilyl | C[Si](C)(C)CCCBr | C[Si](C)(C)C[CH]CBr + [H] | 93.2 |
| amino | NCCCBr | NC[CH]CBr + [H] | 96.7 |
| cyano | N#CCCCBr | N#CC[CH]CBr + [H] | 98.1 |
| dimethylamino | CN(C)CCCBr | CN(C)C[CH]CBr + [H] | 96.0 |
| diazomethyl | [N-]=[N+]=CCCCBr | [N-]=[N+]=CC[CH]CBr + [H] | 96.7 |
| methoxy | COCCCBr | COC[CH]CBr + [H] | 97.5 |
| ethyl | CCCCCBr | CCC[CH]CBr + [H] | 95.9 |
| hydroxy | OCCCBr | OC[CH]CBr + [H] | 96.5 |
| acetoxy | CC(=O)OCCCBr | CC(=O)OC[CH]CBr + [H] | 97.9 |
| fluoro | FCCCBr | FC[CH]CBr + [H] | 98.0 |
| isopropyl | CC(C)CCCBr | CC(C)C[CH]CBr + [H] | 95.3 |